# Calculated electron affinities of radicals (isolated molecules, 298.15 K, ±1.8 kJ/mol)

radical	anion	electron affinity (kJ/mol)
[NH]C(CO)CO	[NH-]C(CO)CO	188.8
NC(C[O])CO	NC(C[O-])CO	251.1
[O]CC(CO)C(F)F	[O-]CC(CO)C(F)F	291.1
[O]CC(CO)C1CO1	[O-]CC(CO)C1CO1	268.3
[O]CC(CO)CO	[O-]CC(CO)CO	267.3